Calculated enthalpies of homolysis (gas phase, 298.15 K, from a machine-learned potential, ±0.02 eV)

**CSCC=CC[N+](=O)[O-]**

bond: radicals formed; enthalpy of homolysis (eV)
C-S: [CH3] (methyl radical) + O=[N+]([O-])CC=CC[S]; 3.264
C-S: C[S] + [CH2]C=CC[N+](=O)[O-]; 2.582
C-C: [CH2]SC + [CH]=CC[N+](=O)[O-]; 4.139
C-C: [CH]=CCSC + [CH2][N+](=O)[O-]; 4.399
C-H: [CH2]SCC=CC[N+](=O)[O-] + [H] (hydrogen atom); 4.100
C-H: CS[CH]C=CC[N+](=O)[O-] + [H] (hydrogen atom); 3.562
C-H: CSC[C]=CC[N+](=O)[O-] + [H] (hydrogen atom); 4.709
C-H: CSCC=[C]C[N+](=O)[O-] + [H] (hydrogen atom); 4.809
C-H: CSCC=C[CH][N+](=O)[O-] + [H] (hydrogen atom); 3.615
C-N: [CH2]C=CCSC + O=[N+][O-]; 1.997

**FC(F)(F)CC=CCC(F)(F)F**

C-F: [F] (fluorine atom) + F[C](F)CC=CCC(F)(F)F; 5.542
C-C: F[C](F)F + [CH2]C=CCC(F)(F)F; 3.743
C-C: [CH2]C(F)(F)F + [CH]=CCC(F)(F)F; 4.525
C-H: FC(F)(F)[CH]C=CCC(F)(F)F + [H] (hydrogen atom); 3.902
C-H: FC(F)(F)C[C]=CCC(F)(F)F + [H] (hydrogen atom); 4.797

**FC(F)(F)CC=CCC1CC1**

C-F: [F] (fluorine atom) + F[C](F)CC=CCC1CC1; 5.548
C-C: F[C](F)F + [CH2]C=CCC1CC1; 3.763
C-C: [CH2]C(F)(F)F + [CH]=CCC1CC1; 4.524
C-C: [CH]=CCC(F)(F)F + [CH2]C1CC1; 4.297
C-C: [CH2]C=CCC(F)(F)F + [CH]1CC1; 3.658
C-H: FC(F)(F)[CH]C=CCC1CC1 + [H] (hydrogen atom); 3.864
C-H: FC(F)(F)C[C]=CCC1CC1 + [H] (hydrogen atom); 4.782
C-H: FC(F)(F)CC=[C]CC1CC1 + [H] (hydrogen atom); 4.706
C-H: FC(F)(F)CC=C[CH]C1CC1 + [H] (hydrogen atom); 3.632
C-H: FC(F)(F)CC=CC[C]1CC1 + [H] (hydrogen atom); 4.630
C-H: FC(F)(F)CC=CCC1[CH]C1 + [H] (hydrogen atom); 4.726

**FCC=CCC1CC1**

C-F: [F] (fluorine atom) + [CH2]C=CCC1CC1; 4.227
C-C: [CH2]F + [CH]=CCC1CC1; 4.445
C-C: [CH]=CCF + [CH2]C1CC1; 4.286
C-C: [CH2]C=CCF + [CH]1CC1; 3.647
C-H: F[CH]C=CCC1CC1 + [H] (hydrogen atom); 3.670
C-H: FC[C]=CCC1CC1 + [H] (hydrogen atom); 4.790
C-H: FCC=[C]CC1CC1 + [H] (hydrogen atom); 4.698
C-H: FCC=C[CH]C1CC1 + [H] (hydrogen atom); 3.618
C-H: FCC=CC[C]1CC1 + [H] (hydrogen atom); 4.626
C-H: FCC=CCC1[CH]C1 + [H] (hydrogen atom); 4.720

**FCC=CCCc1ccccc1**

C-F: [F] (fluorine atom) + [CH2]C=CCCc1ccccc1; 4.233
C-C: [CH2]F + [CH]=CCCc1ccccc1; 4.449
C-C: [CH]=CCF + [CH2]Cc1ccccc1; 4.434
C-C: [CH2]C=CCF + [CH2]c1ccccc1 (benzyl radical); 2.741
C-C: [CH2]CC=CCF + [c]1ccccc1 (phenyl radical); 4.473
C-H: F[CH]C=CCCc1ccccc1 + [H] (hydrogen atom); 3.662
C-H: FC[C]=CCCc1ccccc1 + [H] (hydrogen atom); 4.762
C-H: FCC=[C]CCc1ccccc1 + [H] (hydrogen atom); 4.681
C-H: FCC=C[CH]Cc1ccccc1 + [H] (hydrogen atom); 3.701
C-H: FCC=CC[CH]c1ccccc1 + [H] (hydrogen atom); 3.826
C-H: FCC=CCCc1[c]cccc1 + [H] (hydrogen atom); 4.879
C-H: FCC=CCCc1c[c]ccc1 + [H] (hydrogen atom); 4.881
C-H: FCC=CCCc1cc[c]cc1 + [H] (hydrogen atom); 4.897

**FCC=CCF**

C-F: [F] (fluorine atom) + [CH2]C=CCF; 4.232
C-C: [CH2]F + [CH]=CCF; 4.470
C-H: F[CH]C=CCF + [H] (hydrogen atom); 3.671
C-H: FC[C]=CCF + [H] (hydrogen atom); 4.829

**N#CCC=CCC(F)(F)F**

C-C: [C]#N + [CH2]C=CCC(F)(F)F; 4.569
C-C: [CH2]C#N + [CH]=CCC(F)(F)F; 4.084
C-C: [CH]=CCC#N + [CH2]C(F)(F)F; 4.535
C-C: [CH2]C=CCC#N + F[C](F)F; 3.739
C-F: N#CCC=CC[C](F)F + [F] (fluorine atom); 5.535
C-H: N#C[CH]C=CCC(F)(F)F + [H] (hydrogen atom); 3.552
C-H: N#CC[C]=CCC(F)(F)F + [H] (hydrogen atom); 4.810
C-H: N#CCC=[C]CC(F)(F)F + [H] (hydrogen atom); 4.818
C-H: N#CCC=C[CH]C(F)(F)F + [H] (hydrogen atom); 3.938

**N#CCC=CCCc1ccccc1**

C-C: [C]#N + [CH2]C=CCCc1ccccc1; 4.627
C-C: [CH2]C#N + [CH]=CCCc1ccccc1; 4.120
C-C: [CH]=CCC#N + [CH2]Cc1ccccc1; 4.487
C-C: [CH2]C=CCC#N + [CH2]c1ccccc1 (benzyl radical); 2.779
C-C: [CH2]CC=CCC#N + [c]1ccccc1 (phenyl radical); 4.501
C-H: N#C[CH]C=CCCc1ccccc1 + [H] (hydrogen atom); 3.514
C-H: N#CC[C]=CCCc1ccccc1 + [H] (hydrogen atom); 4.797
C-H: N#CCC=[C]CCc1ccccc1 + [H] (hydrogen atom); 4.702
C-H: N#CCC=C[CH]Cc1ccccc1 + [H] (hydrogen atom); 3.771
C-H: N#CCC=CC[CH]c1ccccc1 + [H] (hydrogen atom); 3.870
C-H: N#CCC=CCCc1[c]cccc1 + [H] (hydrogen atom); 4.874
C-H: N#CCC=CCCc1c[c]ccc1 + [H] (hydrogen atom); 4.879
C-H: N#CCC=CCCc1cc[c]cc1 + [H] (hydrogen atom); 4.896